Heats of reaction, calculated (isolated molecules, 298.15 K, from a machine-learned potential, ±0.6 kcal/mol):

reaction	type	heat of reaction (kcal/mol)	Gibbs energy of reaction (kcal/mol)	log10 K
CC(C)CC(C)F + chlorine (ClCl) -> CC(C)CC(C)(F)Cl + hydrogen chloride (Cl)	chlorination of a saturated carbon	-31.7	-30.6	22.4
CC(C)CC(C)F + chlorine (ClCl) -> CC(C)C(Cl)C(C)F + hydrogen chloride (Cl)	chlorination of a saturated carbon	-30.1	-29.3	21.4
CC(C)CC(C)F + methane (C) -> CCC(C)C + CCF	exchange of groups with methane	7.4	5.2	-3.8
CC(C)CC(C)F + methane (C) -> ethane (CC) + CC(C)CCF	exchange of groups with methane	8.1	6.9	-5.0
C=CCC(C)OOC + hydrogen bromide (Br) -> COOC(C)CC(C)Br	addition of hydrogen bromide to the C=C bond	-20.7	-9.4	6.9
C=CCC(C)OOC + chlorine (ClCl) -> C=CCC(CCl)OOC + hydrogen chloride (Cl)	chlorination of a saturated carbon	-28.1	-27.3	20.0
C=CCC(C)OOC + hydrogen chloride (Cl) -> COOC(C)CCCCl	addition of hydrogen chloride to the C=C bond	-14.8	-3.6	2.6
C=CCC(C)OOC + hydrogen ([H][H]) -> CCCC(C)OOC	hydrogenation of the C=C bond	-30.1	-21.7	15.9
ClC1C=COC1 + hydrogen chloride (Cl) -> ClC1COC(Cl)C1	addition of hydrogen chloride to the C=C bond	-13.7	-3.1	2.3
ClC1C=COC1 + chlorine (ClCl) -> ClC1(Cl)C=COC1 + hydrogen chloride (Cl)	chlorination of a saturated carbon	-26.1	-25.7	18.8
ClC1C=COC1 + water (O) -> OC1CC(Cl)CO1	addition of water to the C=C bond	-14.1	-2.8	2.0
ClC1C=COC1 -> furan (c1ccoc1) + hydrogen chloride (Cl)	loss of hydrogen chloride	-3.1	-13.0	9.5
CC(=O)CCN=[N+]=[N-] + hydrogen ([H][H]) -> CC(O)CCN=[N+]=[N-]	hydrogenation of the C=O bond	-14.2	-4.7	3.5
CC(=O)CCN=[N+]=[N-] + methylamine (CN) -> CN=C(C)CCN=[N+]=[N-] + water (O)	imine formation with methylamine	-0.4	0.3	-0.2
CC(=O)CCN=[N+]=[N-] + hydroxylamine (NO) -> CC(CCN=[N+]=[N-])=NO + water (O)	oxime formation	-10.3	-9.1	6.7
CC(=O)CCN=[N+]=[N-] + water (O) -> CC(O)(O)CCN=[N+]=[N-]	hydration of the carbonyl group	-6.7	5.9	-4.3
CC(=S)c1ccncc1 + methane (C) -> ethane (CC) + S=Cc1ccncc1	exchange of groups with methane	6.4	5.4	-3.9
CC(=S)c1ccncc1 + nitric acid (O[N+](=O)[O-]) -> CC(=S)c1ccnc([N+](=O)[O-])c1 + water (O)	nitration of the aromatic ring with nitric acid	-28.2	-26.7	19.6
CC(=S)c1ccncc1 + chlorine (ClCl) -> CC(=S)c1ccncc1Cl + hydrogen chloride (Cl)	chlorination of the aromatic ring	-25.3	-25.0	18.3
CC(=S)c1ccncc1 + chlorine (ClCl) -> CC(=S)c1ccnc(Cl)c1 + hydrogen chloride (Cl)	chlorination of the aromatic ring	-30.5	-29.8	21.9
C#CCCC(=O)OCS + chlorine (ClCl) -> C#CC(Cl)CC(=O)OCS + hydrogen chloride (Cl)	chlorination of a saturated carbon	-25.3	-24.4	17.9
C#CCCC(=O)OCS + water (O) -> C#CCCC(=O)O + OCS	hydrolysis of the C(=O)-O bond	3.1	1.3	-1.0
C#CCCC(=O)OCS + chlorine (ClCl) -> C#CCCC(=O)OC(S)Cl + hydrogen chloride (Cl)	chlorination of a saturated carbon	-25.1	-24.6	18.0
C#CCCC(=O)OCS + methane (C) -> acetylene (C#C) + CCCC(=O)OCS	exchange of groups with methane	6.6	6.9	-5.1
allylacetylene (C#CCC=C) + 1,3-butadiene (C=CC=C) -> C#CCC1CC=CCC1	Diels-Alder reaction with 1,3-butadiene	-40.6	-26.1	19.1
allylacetylene (C#CCC=C) + water (O) -> C#CCCCO	addition of water to the C=C bond	-9.4	1.3	-1.0
allylacetylene (C#CCC=C) + hydrogen chloride (Cl) -> C#CCC(C)Cl	addition of hydrogen chloride to the C=C bond	-18.0	-7.4	5.4
allylacetylene (C#CCC=C) + hydrogen ([H][H]) -> C#CCCC	hydrogenation of the C=C bond	-30.9	-22.3	16.4
CP(C)C1CCNO1 + chlorine (ClCl) -> CP(CCl)C1CCNO1 + hydrogen chloride (Cl)	chlorination of a saturated carbon	-26.9	-26.2	19.2
CP(C)C1CCNO1 + chlorine (ClCl) -> CP(C)C1ONCC1Cl + hydrogen chloride (Cl)	chlorination of a saturated carbon	-29.8	-28.8	21.1